## Proton affinities (calculated, isolated molecules, 298.15 K, machine-learned potential, ±0.5 kcal/mol)

### COCCC(=O)N(C)C

| ion formed | atom | proton affinity (kcal/mol) |
| --- | --- | --- |
| COCCC(=[OH+])N(C)C | O | 229.3 |

### CP(C)CC=S

| ion formed | atom | proton affinity (kcal/mol) |
| --- | --- | --- |
| C[PH+](C)CC=S | P | 224.7 |
| CP(C)CC=[SH+] | S | 205.3 |

### CC(=O)CC(Cl)CCO

| ion formed | atom | proton affinity (kcal/mol) |
| --- | --- | --- |
| CC(=[OH+])CC(Cl)CCO | O | 211.6 |

### C#CCC(CC=NO)c1nnn[nH]1

| ion formed | atom | proton affinity (kcal/mol) |
| --- | --- | --- |
| C#CCC(CC=NO)c1[nH]nn[nH+]1 | N | 218.5 |
| C#CCC(CC=[NH+]O)c1nnn[nH]1 | N | 217.3 |
| C#CCC(CC=NO)c1n[nH+]n[nH]1 | N | 215.1 |
| C#CCC(CC=NO)c1nn[nH+][nH]1 | N | 202.7 |